# Conformers of C=C[C@H]1CC[C@H](SC)C1=O (calculated, gas phase, atoms numbered as in the SMILES, hydrogens last, from a machine-learned potential, ±0.1 kcal/mol)

| conformer | shape | energy above the lowest (kcal/mol) |
| --- | --- | --- |
| 1 | C1-C2-C3-C4 2°; C5-C6-S7-C8 180° | 0.00 |
| 2 | C1-C2-C3-C4 -125°; C5-C6-S7-C8 -180° | 0.65 |
| 3 | C1-C2-C3-C4 11°; C5-C6-S7-C8 172° | 0.73 |
| 4 | C1-C2-C3-C4 135°; C5-C6-S7-C8 -180° | 0.73 |
| 5 | C1-C2-C3-C4 12°; C5-C6-S7-C8 -74° | 1.61 |